Conformers (computed, gas phase, atoms numbered as in the SMILES, hydrogens last, machine-learned potential, ±0.1 kcal/mol)

C#CCCO[SiH2]C1CC1

{"conformer": "1", "shape": "C2-C3-C4-O5 179°; C3-C4-O5-Si6 98°; C4-O5-Si6-C7 -62°; O5-Si6-C7-C8 83°", "relative_energy_kcal_per_mol": 0.00}
{"conformer": "2", "shape": "C2-C3-C4-O5 180°; C3-C4-O5-Si6 178°; C4-O5-Si6-C7 59°; O5-Si6-C7-C8 -155°", "relative_energy_kcal_per_mol": 0.05}
{"conformer": "3", "shape": "C2-C3-C4-O5 -180°; C3-C4-O5-Si6 180°; C4-O5-Si6-C7 -180°; O5-Si6-C7-C8 -35°", "relative_energy_kcal_per_mol": 0.49}
{"conformer": "4", "shape": "C2-C3-C4-O5 179°; C3-C4-O5-Si6 179°; C4-O5-Si6-C7 -179°; O5-Si6-C7-C8 -84°", "relative_energy_kcal_per_mol": 0.53}
{"conformer": "5", "shape": "C2-C3-C4-O5 -180°; C3-C4-O5-Si6 -178°; C4-O5-Si6-C7 64°; O5-Si6-C7-C8 77°", "relative_energy_kcal_per_mol": 0.70}

C#CCCO[SiH2]NC(C)=O

{"conformer": "1", "shape": "C2-C3-C4-O5 -64°; C3-C4-O5-Si6 116°; C4-O5-Si6-N7 97°; O5-Si6-N7-C8 -65°; Si6-N7-C8-C9 180°", "relative_energy_kcal_per_mol": 0.00}
{"conformer": "2", "shape": "C2-C3-C4-O5 179°; C3-C4-O5-Si6 149°; C4-O5-Si6-N7 84°; O5-Si6-N7-C8 -67°; Si6-N7-C8-C9 -179°", "relative_energy_kcal_per_mol": 0.33}
{"conformer": "3", "shape": "C2-C3-C4-O5 -180°; C3-C4-O5-Si6 177°; C4-O5-Si6-N7 -59°; O5-Si6-N7-C8 -64°; Si6-N7-C8-C9 -3°", "relative_energy_kcal_per_mol": 1.98}
{"conformer": "4", "shape": "C2-C3-C4-O5 -180°; C3-C4-O5-Si6 -178°; C4-O5-Si6-N7 179°; O5-Si6-N7-C8 -180°; Si6-N7-C8-C9 179°", "relative_energy_kcal_per_mol": 2.40}

C#CCCO[SiH2][Si](C)(C)C

{"conformer": "1", "shape": "C2-C3-C4-O5 180°; C3-C4-O5-Si6 -180°; C4-O5-Si6-Si7 180°; O5-Si6-Si7-C8 -180°", "relative_energy_kcal_per_mol": 0.00}
{"conformer": "2", "shape": "C2-C3-C4-O5 -63°; C3-C4-O5-Si6 126°; C4-O5-Si6-Si7 -154°; O5-Si6-Si7-C8 -55°", "relative_energy_kcal_per_mol": 0.39}
{"conformer": "3", "shape": "C2-C3-C4-O5 -64°; C3-C4-O5-Si6 140°; C4-O5-Si6-Si7 -156°; O5-Si6-Si7-C8 68°", "relative_energy_kcal_per_mol": 0.43}
{"conformer": "4", "shape": "C2-C3-C4-O5 179°; C3-C4-O5-Si6 99°; C4-O5-Si6-Si7 -178°; O5-Si6-Si7-C8 -59°", "relative_energy_kcal_per_mol": 0.46}
{"conformer": "5", "shape": "C2-C3-C4-O5 -65°; C3-C4-O5-Si6 170°; C4-O5-Si6-Si7 -175°; O5-Si6-Si7-C8 -57°", "relative_energy_kcal_per_mol": 0.57}

C#CCCO[SiH2]c1ccc(OC)cc1

{"conformer": "1", "shape": "C2-C3-C4-O5 -177°; C3-C4-O5-Si6 -101°; C4-O5-Si6-C7 58°; O5-Si6-C7-C8 -103°; C9-C10-O11-C12 0°", "relative_energy_kcal_per_mol": 0.00}
{"conformer": "2", "shape": "C2-C3-C4-O5 -179°; C3-C4-O5-Si6 -171°; C4-O5-Si6-C7 57°; O5-Si6-C7-C8 -124°; C9-C10-O11-C12 -1°", "relative_energy_kcal_per_mol": 0.14}
{"conformer": "3", "shape": "C2-C3-C4-O5 -177°; C3-C4-O5-Si6 -97°; C4-O5-Si6-C7 60°; O5-Si6-C7-C8 -101°; C9-C10-O11-C12 -179°", "relative_energy_kcal_per_mol": 0.15}
{"conformer": "4", "shape": "C2-C3-C4-O5 180°; C3-C4-O5-Si6 169°; C4-O5-Si6-C7 -57°; O5-Si6-C7-C8 -59°; C9-C10-O11-C12 0°", "relative_energy_kcal_per_mol": 0.24}

C#CCCO[SiH2]c1ccccc1

{"conformer": "1", "shape": "C2-C3-C4-O5 180°; C3-C4-O5-Si6 171°; C4-O5-Si6-C7 -58°; O5-Si6-C7-C8 122°", "relative_energy_kcal_per_mol": 0.00}
{"conformer": "2", "shape": "C2-C3-C4-O5 180°; C3-C4-O5-Si6 -171°; C4-O5-Si6-C7 -59°; O5-Si6-C7-C8 112°", "relative_energy_kcal_per_mol": 0.04}
{"conformer": "3", "shape": "C2-C3-C4-O5 -67°; C3-C4-O5-Si6 158°; C4-O5-Si6-C7 -54°; O5-Si6-C7-C8 -41°", "relative_energy_kcal_per_mol": 0.11}
{"conformer": "4", "shape": "C2-C3-C4-O5 178°; C3-C4-O5-Si6 178°; C4-O5-Si6-C7 -176°; O5-Si6-C7-C8 -145°", "relative_energy_kcal_per_mol": 0.74}
{"conformer": "5", "shape": "C2-C3-C4-O5 67°; C3-C4-O5-Si6 -152°; C4-O5-Si6-C7 -59°; O5-Si6-C7-C8 -51°", "relative_energy_kcal_per_mol": 0.81}

C#CCO[SiH2]C(=C)C

{"conformer": "1", "shape": "C2-C3-O4-Si5 -90°; C3-O4-Si5-C6 65°; O4-Si5-C6-C7 -122°", "relative_energy_kcal_per_mol": 0.00}
{"conformer": "2", "shape": "C2-C3-O4-Si5 64°; C3-O4-Si5-C6 51°; O4-Si5-C6-C7 -119°", "relative_energy_kcal_per_mol": 0.05}
{"conformer": "3", "shape": "C2-C3-O4-Si5 -61°; C3-O4-Si5-C6 -161°; O4-Si5-C6-C7 -125°", "relative_energy_kcal_per_mol": 0.34}
{"conformer": "4", "shape": "C2-C3-O4-Si5 75°; C3-O4-Si5-C6 -175°; O4-Si5-C6-C7 -125°", "relative_energy_kcal_per_mol": 0.80}
{"conformer": "5", "shape": "C2-C3-O4-Si5 -178°; C3-O4-Si5-C6 59°; O4-Si5-C6-C7 -119°", "relative_energy_kcal_per_mol": 0.81}